## Calculated acidities of O=C1OCC1CF (isolated molecules, 298.15 K, from a machine-learned potential, ±0.4 kcal/mol)

ion formed: atom | deprotonation enthalpy (kcal/mol)
O=C1OC[C-]1CF: C | 356.6